Bond dissociation enthalpies, computed (gas phase, 298.15 K, ±1.9 kJ/mol)

CC#CCC=C=CBr:

{"bond": "C-C", "radicals_formed": "methyl radical, [CH3] + [C]#CCC=C=CBr", "bond_dissociation_enthalpy_kj_per_mol": 527}
{"bond": "C-C", "radicals_formed": "[C]#CC + [CH2]C=C=CBr", "bond_dissociation_enthalpy_kj_per_mol": 456}
{"bond": "C-C", "radicals_formed": "[CH2]C#CC + [CH]=C=CBr", "bond_dissociation_enthalpy_kj_per_mol": 278}
{"bond": "C-Br", "radicals_formed": "[CH]=C=CCC#CC + bromine atom, [Br]", "bond_dissociation_enthalpy_kj_per_mol": 241}
{"bond": "C-H", "radicals_formed": "[CH2]C#CCC=C=CBr + hydrogen atom, [H]", "bond_dissociation_enthalpy_kj_per_mol": 381}
{"bond": "C-H", "radicals_formed": "CC#C[CH]C=C=CBr + hydrogen atom, [H]", "bond_dissociation_enthalpy_kj_per_mol": 326}
{"bond": "C-H", "radicals_formed": "CC#CC[C]=C=CBr + hydrogen atom, [H]", "bond_dissociation_enthalpy_kj_per_mol": 371}
{"bond": "C-H", "radicals_formed": "CC#CCC=C=[C]Br + hydrogen atom, [H]", "bond_dissociation_enthalpy_kj_per_mol": 397}

CC(=O)CC=C=CO:

{"bond": "C-C", "radicals_formed": "methyl radical, [CH3] + O=[C]CC=C=CO", "bond_dissociation_enthalpy_kj_per_mol": 354}
{"bond": "C-C", "radicals_formed": "acetyl radical, C[C]=O + [CH2]C=C=CO", "bond_dissociation_enthalpy_kj_per_mol": 292}
{"bond": "C-C", "radicals_formed": "[CH2]C(C)=O + [CH]=C=CO", "bond_dissociation_enthalpy_kj_per_mol": 296}
{"bond": "C-O", "radicals_formed": "[CH]=C=CCC(C)=O + hydroxyl radical, [OH]", "bond_dissociation_enthalpy_kj_per_mol": 352}
{"bond": "C-H", "radicals_formed": "[CH2]C(=O)CC=C=CO + hydrogen atom, [H]", "bond_dissociation_enthalpy_kj_per_mol": 404}
{"bond": "C-H", "radicals_formed": "CC(=O)[CH]C=C=CO + hydrogen atom, [H]", "bond_dissociation_enthalpy_kj_per_mol": 351}
{"bond": "C-H", "radicals_formed": "CC(=O)C[C]=C=CO + hydrogen atom, [H]", "bond_dissociation_enthalpy_kj_per_mol": 359}
{"bond": "C-H", "radicals_formed": "CC(=O)CC=C=[C]O + hydrogen atom, [H]", "bond_dissociation_enthalpy_kj_per_mol": 402}
{"bond": "O-H", "radicals_formed": "CC(=O)CC=C=C[O] + hydrogen atom, [H]", "bond_dissociation_enthalpy_kj_per_mol": 355}

CC=C=CC(C)(C)C:

{"bond": "C-C", "radicals_formed": "methyl radical, [CH3] + [CH]=C=CC(C)(C)C", "bond_dissociation_enthalpy_kj_per_mol": 335}
{"bond": "C-C", "radicals_formed": "[CH]=C=CC + tert-butyl radical, C[C](C)C", "bond_dissociation_enthalpy_kj_per_mol": 321}
{"bond": "C-C", "radicals_formed": "CC=C=C[C](C)C + methyl radical, [CH3]", "bond_dissociation_enthalpy_kj_per_mol": 313}
{"bond": "C-H", "radicals_formed": "[CH2]C=C=CC(C)(C)C + hydrogen atom, [H]", "bond_dissociation_enthalpy_kj_per_mol": 371}
{"bond": "C-H", "radicals_formed": "C[C]=C=CC(C)(C)C + hydrogen atom, [H]", "bond_dissociation_enthalpy_kj_per_mol": 367}
{"bond": "C-H", "radicals_formed": "CC=C=[C]C(C)(C)C + hydrogen atom, [H]", "bond_dissociation_enthalpy_kj_per_mol": 369}
{"bond": "C-H", "radicals_formed": "[CH2]C(C)(C)C=C=CC + hydrogen atom, [H]", "bond_dissociation_enthalpy_kj_per_mol": 428}